Calculated positions (bohr) and forces (hartree/bohr, ±0.00018), a distorted molecule. Atoms in the order of the SMILES, hydrogens last

**CC(C)[C@H]1NC(=O)[C@@H]1CC#N**

Energy above the relaxed shape: 0.2702 hartree

atom  x (bohr)  y (bohr)  z (bohr)  Fx (hartree/bohr)  Fy (hartree/bohr)  Fz (hartree/bohr)
C1    4.168     1.173     -2.728    -0.0511            0.1040             0.0777
C2    2.356     0.453     -0.006    0.0981             0.0040             -0.1145
C3    2.270     2.688     1.398     0.0152             0.0667             0.0805
C4    -0.053    -0.269    -0.857    -0.1290            -0.0696            -0.0784
N5    -0.289    -2.889    -2.500    -0.0132            0.0599             0.1235
C6    -1.837    -4.200    -0.711    0.0995             0.0499             -0.0433
O7    -2.310    -6.367    -0.920    -0.0365            -0.0248            0.0220
C8    -1.599    -1.713    1.028     -0.0668            -0.0408            -0.0264
C9    -4.413    -1.162    1.317     0.2515             -0.0509            0.3792
C10   -4.678    1.373     2.803     0.0462             0.0732             0.0864
N11   -4.201    3.181     4.189     -0.0318            -0.0927            -0.0774
H12   5.970     1.976     -1.997    -0.0081            -0.0201            -0.0141
H13   3.157     2.896     -3.732    0.0163             -0.0271            0.0257
H14   3.988     -0.133    -4.064    0.0130             -0.0664            -0.0479
H15   3.607     -0.975    0.683     -0.0072            -0.0181            0.0143
H16   1.305     4.213     0.471     -0.0141            0.0034             -0.0013
H17   1.532     2.315     3.311     -0.0141            0.0064             -0.0067
H18   4.056     3.589     1.996     0.0044             -0.0120            -0.0134
H19   -1.630    1.041     -1.761    0.0546             -0.0053            0.0108
H20   0.110     -2.867    -4.201    0.0150             -0.0162            -0.0971
H21   -0.347    -1.704    2.498     0.0069             -0.0199            0.0636
H22   -5.247    -0.611    0.182     -0.2365            0.1335             -0.3837
H23   -5.513    -2.387    2.366     -0.0122            -0.0373            0.0206